## Computed bonds broken and formed (isolated molecules, 298.15 K, bond dissociation enthalpies in kJ/mol, ±2 kJ/mol)

CC(C)COCCCO + chloromethane (CCl) → CCCOCC(C)C + OCCl; broken C-C in CC(C)COCCCO 373, C-Cl in chloromethane (CCl) 350; formed C-C in CCCOCC(C)C 379, C-Cl in OCCl 348; ΔH 723 - 727 = -4 kJ/mol

CSCC=CC(=O)CS + hydrogen sulfide (S) → O=C(S)CS + C=CCSC; broken C-C in CSCC=CC(=O)CS 407, S-H in hydrogen sulfide (S) 380; formed C-S in O=C(S)CS 308, C-H in C=CCSC 466; ΔH 787 - 774 = 13 kJ/mol